## Conformers (computed, isolated molecules, atoms numbered as in the SMILES, hydrogens last, ±0.004 eV)

### O=C(Nc1cnc2cnncc2c1)N1CC[C@@H]2CCCCC[C@@H]21

| conformer | shape | relative energy (eV) |
| --- | --- | --- |
| 1 | O1-C2-N3-C4 -1°; C2-N3-C4-C5 -174°; O1-C2-N14-C15 -169° | 0.000 |
| 2 | O1-C2-N3-C4 3°; C2-N3-C4-C5 177°; O1-C2-N14-C15 7° | 0.020 |
| 3 | O1-C2-N3-C4 0°; C2-N3-C4-C5 -168°; O1-C2-N14-C15 -156° | 0.093 |
| 4 | O1-C2-N3-C4 2°; C2-N3-C4-C5 3°; O1-C2-N14-C15 7° | 0.107 |
| 5 | O1-C2-N3-C4 1°; C2-N3-C4-C5 177°; O1-C2-N14-C15 -164° | 0.108 |

### O=C(Nc1cnc2cnncc2c1)N1CC[C@@H]2CCCCC[C@H]21

| conformer | shape | relative energy (eV) |
| --- | --- | --- |
| 1 | O1-C2-N3-C4 4°; C2-N3-C4-C5 170°; O1-C2-N14-C15 162° | 0.000 |
| 2 | O1-C2-N3-C4 -1°; C2-N3-C4-C5 178°; O1-C2-N14-C15 -13° | 0.020 |
| 3 | O1-C2-N3-C4 1°; C2-N3-C4-C5 -178°; O1-C2-N14-C15 -12° | 0.021 |
| 4 | O1-C2-N3-C4 -2°; C2-N3-C4-C5 179°; O1-C2-N14-C15 155° | 0.034 |
| 5 | O1-C2-N3-C4 4°; C2-N3-C4-C5 -37°; O1-C2-N14-C15 159° | 0.067 |

### O=C(Nc1cnc2ncoc2n1)N[C@@H]1CNC[C@@H]2C[C@H]21

| conformer | shape | relative energy (eV) |
| --- | --- | --- |
| 1 | O1-C2-N3-C4 178°; C2-N3-C4-C5 -178°; O1-C2-N13-C14 -4°; C2-N13-C14-C15 56°; hydrogen bond N13-H···N12 1.96 Å | 0.000 |
| 2 | O1-C2-N3-C4 180°; C2-N3-C4-C5 -180°; O1-C2-N13-C14 1°; C2-N13-C14-C15 -71°; hydrogen bond N13-H···N12 1.98 Å | 0.048 |
| 3 | O1-C2-N3-C4 -178°; C2-N3-C4-C5 178°; O1-C2-N13-C14 4°; C2-N13-C14-C15 -166°; hydrogen bond N13-H···N12 1.97 Å | 0.094 |
| 4 | O1-C2-N3-C4 -174°; C2-N3-C4-C5 176°; O1-C2-N13-C14 7°; C2-N13-C14-C15 -153°; hydrogen bond N13-H···N12 1.96 Å | 0.096 |
| 5 | O1-C2-N3-C4 1°; C2-N3-C4-C5 -5°; O1-C2-N13-C14 171°; C2-N13-C14-C15 -72°; N13 on C14 equatorial; C19 on C18 equatorial; C19 on C20 equatorial | 0.117 |

### O=C(Nc1cnc2ncoc2n1)N[C@@H]1CNC[C@H]2C[C@H]21

| conformer | shape | relative energy (eV) |
| --- | --- | --- |
| 1 | O1-C2-N3-C4 0°; C2-N3-C4-C5 -2°; O1-C2-N13-C14 11°; C2-N13-C14-C15 -166° | 0.000 |
| 2 | O1-C2-N3-C4 -11°; C2-N3-C4-C5 6°; O1-C2-N13-C14 146°; C2-N13-C14-C15 91°; hydrogen bond N3-H···N16 1.82 Å | 0.006 |
| 3 | O1-C2-N3-C4 178°; C2-N3-C4-C5 -179°; O1-C2-N13-C14 -2°; C2-N13-C14-C15 69°; hydrogen bond N13-H···N12 1.96 Å | 0.027 |
| 4 | O1-C2-N3-C4 -177°; C2-N3-C4-C5 -180°; O1-C2-N13-C14 7°; C2-N13-C14-C15 -139°; hydrogen bond N13-H···N12 1.94 Å | 0.042 |
| 5 | O1-C2-N3-C4 2°; C2-N3-C4-C5 -10°; O1-C2-N13-C14 10°; C2-N13-C14-C15 -157° | 0.101 |

### O=C(Nc1cnc2nncnc2c1)[C@@H]1CCCSC1

| conformer | shape | relative energy (eV) |
| --- | --- | --- |
| 1 | O1-C2-N3-C4 -3°; C2-N3-C4-C5 -178°; O1-C2-C14-C15 72°; C2 on C14 equatorial | 0.000 |
| 2 | O1-C2-N3-C4 5°; C2-N3-C4-C5 -19°; O1-C2-C14-C15 39°; C2 on C14 equatorial | 0.069 |
| 3 | O1-C2-N3-C4 -4°; C2-N3-C4-C5 15°; O1-C2-C14-C15 85°; C2 on C14 equatorial | 0.070 |
| 4 | O1-C2-N3-C4 0°; C2-N3-C4-C5 -180°; O1-C2-C14-C15 -120°; C2 on C14 equatorial | 0.074 |
| 5 | O1-C2-N3-C4 178°; C2-N3-C4-C5 -177°; O1-C2-C14-C15 102°; C2 on C14 equatorial | 0.185 |

### O=C(Nc1cnc2snnc2n1)c1ccncc1

| conformer | shape | relative energy (eV) |
| --- | --- | --- |
| 1 | O1-C2-N3-C4 0°; C2-N3-C4-C5 -9°; O1-C2-C13-C14 155° | 0.000 |
| 2 | O1-C2-N3-C4 163°; C2-N3-C4-C5 -28°; O1-C2-C13-C14 134° | 0.245 |
| 3 | O1-C2-N3-C4 149°; C2-N3-C4-C5 169°; O1-C2-C13-C14 140° | 0.283 |
| 4 | O1-C2-N3-C4 -3°; C2-N3-C4-C5 142°; O1-C2-C13-C14 155° | 0.318 |